## Bonds broken and formed (calculated, gas phase, 298.15 K, bond dissociation enthalpies in kcal/mol, ±0.5 kcal/mol)

CN(CC(F)F)N=O + hydrogen peroxide (OO) → OC(F)F + CN(CO)N=O
Broken: C-C in CN(CC(F)F)N=O 83.4, O-O in hydrogen peroxide (OO) 50.1
Formed: C-O in OC(F)F 111.9, C-O in CN(CO)N=O 87.1
ΔH = 133.5 - 199.0 = -65.5 kcal/mol